Electron affinities of radicals (calculated, isolated molecules, 298.15 K, machine-learned potential, ±2 kJ/mol)

radical: anion; electron affinity (kJ/mol)
CC(=O)N[CH]C(=O)N(C)CN: CC(=O)N[CH-]C(=O)N(C)CN; 164
CC(=O)N[CH]C(=O)N(C)CS: CC(=O)N[CH-]C(=O)N(C)CS; 178
[CH2]C(=O)NCC(=O)N(C)CN: [CH2-]C(=O)NCC(=O)N(C)CN; 187
CC(=O)N[CH]C(=O)N(C)C[N+](=O)[O-]: CC(=O)N[CH-]C(=O)N(C)C[N+](=O)[O-]; 198
[CH2]C(=O)NCC(=O)N(C)CS: [CH2-]C(=O)NCC(=O)N(C)CS; 198
[CH2]C(=O)NCN(C)C(=O)CBr: [CH2-]C(=O)NCN(C)C(=O)CBr; 201
CC(=O)N[CH]C(=O)N(C)CS(C)(=O)=O: CC(=O)N[CH-]C(=O)N(C)CS(C)(=O)=O; 204
[CH2]C(=O)NCC(=O)N(C)C[N+](=O)[O-]: [CH2-]C(=O)NCC(=O)N(C)C[N+](=O)[O-]; 213
CC(=O)NCN(C)C(=O)[CH]Br: CC(=O)NCN(C)C(=O)[CH-]Br; 218
[CH2]C(=O)NCC(=O)N(C)CS(C)(=O)=O: [CH2-]C(=O)NCC(=O)N(C)CS(C)(=O)=O; 218
CC(=O)NCC(=O)N(C)[CH]S(C)(=O)=O: CC(=O)NCC(=O)N(C)[CH-]S(C)(=O)=O; 244
[CH2]S(=O)(=O)CN(C)C(=O)CNC(C)=O: [CH2-]S(=O)(=O)CN(C)C(=O)CNC(C)=O; 267
CC(=O)NCC(=O)N(C)C[S]: CC(=O)NCC(=O)N(C)C[S-]; 271
CC(=O)[N]CC(=O)N(C)CN: CC(=O)[N-]CC(=O)N(C)CN; 291
CC(=O)[N]CC(=O)N(C)CS: CC(=O)[N-]CC(=O)N(C)CS; 304
CC(=O)[N]CC(=O)N(C)CS(C)(=O)=O: CC(=O)[N-]CC(=O)N(C)CS(C)(=O)=O; 324
CC(=O)[N]CN(C)C(=O)CBr: CC(=O)[N-]CN(C)C(=O)CBr; 328
CC(=O)[N]CC(=O)N(C)C[N+](=O)[O-]: CC(=O)[N-]CC(=O)N(C)C[N+](=O)[O-]; 340